## Electron affinities of radicals, computed (gas phase, 298.15 K, from a machine-learned potential, ±2 kJ/mol)

radical,anion,electron affinity (kJ/mol)
CSc1cccc(CCC[NH])c1,CSc1cccc(CCC[NH-])c1,104.4
CSc1cccc(C[CH]C(N)=O)c1,CSc1cccc(C[CH-]C(N)=O)c1,175.8
[CH2]C(=O)Oc1cccc(CCSC)c1,[CH2-]C(=O)Oc1cccc(CCSC)c1,226.1
[CH2]S(=O)(=O)c1cccc(CCSC)c1,[CH2-]S(=O)(=O)c1cccc(CCSC)c1,233.4
CSCCc1cccc([O])c1,CSCCc1cccc([O-])c1,235.1
CSc1cccc(CCC([NH])=O)c1,CSc1cccc(CCC([NH-])=O)c1,304.2